**Computed reaction thermochemistry (isolated molecules, 298.15 K, machine-learned potential, ±0.8 kcal/mol)**

reaction: type; reaction enthalpy (kcal/mol); Gibbs energy of reaction (kcal/mol); log10 K
CS(=O)(=O)C1CC(S)CCC1=O + [H][H] = CS(=O)(=O)C1CC(S)CCC1O: hydrogenation of the C=O bond; -17.9; -8.5; 6.3
CS(=O)(=O)C1CC(S)CCC1=O + CO = COC1(O)CCC(S)CC1S(C)(=O)=O: addition of methanol to the carbonyl group; -14.4; -0.3; 0.2
CS(=O)(=O)C1CC(S)CCC1=O + O = CS(=O)(=O)C1CC(S)CCC1(O)O: hydration of the carbonyl group; -10.8; 1.7; -1.2
CS(=O)(=O)C1CC(S)CCC1=O + C#N = CS(=O)(=O)C1CC(S)CCC1(O)C#N: addition of hydrogen cyanide to the carbonyl group; -14.1; -1.7; 1.3
CS(=O)(=O)C1CC(S)CCC1=O + NO = CS(=O)(=O)C1CC(S)CCC1=NO + O: oxime formation; -8.8; -7.4; 5.5
CS(=O)(=O)C1CC(S)CCC1=O + ClCl = CS(=O)(=O)C1CC(S)C(Cl)CC1=O + Cl: chlorination of a saturated carbon; -30.8; -29.8; 21.9
CS(=O)(=O)C1CC(S)CCC1=O + CN = CN=C1CCC(S)CC1S(C)(=O)=O + O: imine formation with methylamine; -2.7; -1.5; 1.1
CS(=O)(=O)C1CC(S)CCC1=O + ClCl = CS(=O)(=O)C1CC(S)CC(Cl)C1=O + Cl: chlorination of a saturated carbon; -26.5; -25.9; 19.0
CS(=O)(=O)C1CC(c2ccccc2)CCC1=O + NO = CS(=O)(=O)C1CC(c2ccccc2)CCC1=NO + O: oxime formation; -12.2; -10.5; 7.7
CS(=O)(=O)C1CC(c2ccccc2)CCC1=O + O = CS(=O)(=O)C1CC(c2ccccc2)CCC1(O)O: hydration of the carbonyl group; -10.7; 1.7; -1.3
CS(=O)(=O)C1CC(c2ccccc2)CCC1=O + ClCl = CS(=O)(=O)C1CC(c2cccc(Cl)c2)CCC1=O + Cl: chlorination of the aromatic ring; -29.6; -28.9; 21.2
CS(=O)(=O)C1CC(c2ccccc2)CCC1=O + ClCl = CS(=O)(=O)C1CC(c2ccccc2)CC(Cl)C1=O + Cl: chlorination of a saturated carbon; -27.0; -26.4; 19.3
CS(=O)(=O)C1CC(c2ccccc2)CCC1=O + ClCl = CS(=O)(=O)C1CC(c2ccc(Cl)cc2)CCC1=O + Cl: chlorination of the aromatic ring; -29.3; -28.7; 21.0
CS(=O)(=O)C1CC(c2ccccc2)CCC1=O + C#N = CS(=O)(=O)C1CC(c2ccccc2)CCC1(O)C#N: addition of hydrogen cyanide to the carbonyl group; -13.8; -1.6; 1.2
CS(=O)(=O)C1CC(c2ccccc2)CCC1=O + ClCl = CS(=O)(=O)C1CC(c2ccccc2)C(Cl)CC1=O + Cl: chlorination of a saturated carbon; -30.2; -29.3; 21.5
CS(=O)(=O)C1CC(c2ccccc2)CCC1=O + [H][H] = CS(=O)(=O)C1CC(c2ccccc2)CCC1O: hydrogenation of the C=O bond; -17.6; -8.2; 6.0
CS(=O)(=O)C1CCC(=O)C(C(=O)O)C1 + C#N = CS(=O)(=O)C1CCC(O)(C#N)C(C(=O)O)C1: addition of hydrogen cyanide to the carbonyl group; -14.8; -2.9; 2.1
CS(=O)(=O)C1CCC(=O)C(C(=O)O)C1 + CN = CNC(=O)C1CC(S(C)(=O)=O)CCC1=O + O: condensation of the acid with methylamine; -9.6; -8.3; 6.1
CS(=O)(=O)C1CCC(=O)C(C(=O)O)C1 = CS(=O)(=O)C1CCC(=O)CC1 + O=C=O: loss of carbon dioxide; -7.2; -18.2; 13.4
CS(=O)(=O)C1CCC(=O)C(C(=O)O)C1 + C = CC1CC(S(C)(=O)=O)CCC1=O + O=CO: exchange of groups with methane; 6.9; 4.8; -3.5
CS(=O)(=O)C1CCC(=O)C(C(=O)O)C1 + ClCl = CS(=O)(=O)C1CCC(=O)C(Cl)(C(=O)O)C1 + Cl: chlorination of a saturated carbon; -25.1; -23.8; 17.5
CS(=O)(=O)C1CCC(=O)C(C(=O)O)C1 + [H][H] = CS(=O)(=O)C1CCC(O)C(C(=O)O)C1: hydrogenation of the C=O bond; -17.6; -8.1; 5.9
CS(=O)(=O)C1CCC(=O)C(C(=O)O)C1 + CN = CN=C1CCC(S(C)(=O)=O)CC1C(=O)O + O: imine formation with methylamine; -3.9; -2.2; 1.6
CS(=O)(=O)C1CCC(=O)C(C(=O)O)C1 + NO = CS(=O)(=O)C1CCC(=NO)C(C(=O)O)C1 + O: oxime formation; -11.5; -9.8; 7.2
CS(=O)(=O)C1CCC(=O)C(C(N)=O)C1 + C#N = CS(=O)(=O)C1CCC(O)(C#N)C(C(N)=O)C1: addition of hydrogen cyanide to the carbonyl group; -13.5; -1.6; 1.2
CS(=O)(=O)C1CCC(=O)C(C(N)=O)C1 + CN = CN=C1CCC(S(C)(=O)=O)CC1C(N)=O + O: imine formation with methylamine; -1.1; 0.6; -0.4
CS(=O)(=O)C1CCC(=O)C(C(N)=O)C1 + NO = CS(=O)(=O)C1CCC(=NO)C(C(N)=O)C1 + O: oxime formation; -10.3; -8.7; 6.4
CS(=O)(=O)C1CCC(=O)C(C(N)=O)C1 + [H][H] = CS(=O)(=O)C1CCC(O)C(C(N)=O)C1: hydrogenation of the C=O bond; -16.5; -7.1; 5.2
CS(=O)(=O)C1CCC(=O)C(C(N)=O)C1 + ClCl = CS(=O)(=O)C1CCC(=O)C(C(N)=O)C1Cl + Cl: chlorination of a saturated carbon; -26.0; -24.6; 18.1
CS(=O)(=O)C1CCC(=O)C(C(N)=O)C1 + O = CS(=O)(=O)C1CCC(O)(O)C(C(N)=O)C1: hydration of the carbonyl group; -8.3; 4.2; -3.1
CS(=O)(=O)C1CCC(=O)C(C(N)=O)C1 + O = CS(=O)(=O)C1CCC(=O)C(C(=O)O)C1 + N: hydrolysis of the C(=O)-N bond; 4.7; 4.8; -3.6
CS(=O)(=O)C1CCC(=O)C(C(N)=O)C1 + C = CC1CC(S(C)(=O)=O)CCC1=O + NC=O: exchange of groups with methane; 10.0; 7.5; -5.5
CS(=O)(=O)C1CCC(=O)C(C=O)C1 + NO = CS(=O)(=O)C1CCC(=NO)C(C=O)C1 + O: oxime formation; -11.3; -9.6; 7.0
CS(=O)(=O)C1CCC(=O)C(C=O)C1 + O = CS(=O)(=O)C1CCC(O)(O)C(C=O)C1: hydration of the carbonyl group; -9.4; 2.9; -2.1
CS(=O)(=O)C1CCC(=O)C(C=O)C1 + C#N = CS(=O)(=O)C1CCC(=O)C(C(O)C#N)C1: addition of hydrogen cyanide to the carbonyl group; -15.4; -3.2; 2.3
CS(=O)(=O)C1CCC(=O)C(C=O)C1 + CN = CN=CC1CC(S(C)(=O)=O)CCC1=O + O: imine formation with methylamine; -6.3; -4.9; 3.6
CS(=O)(=O)C1CCC(=O)C(C=O)C1 + CN = CN=C1CCC(S(C)(=O)=O)CC1C=O + O: imine formation with methylamine; -1.0; 0.3; -0.2
CS(=O)(=O)C1CCC(=O)C(C=O)C1 + [H][H] = CS(=O)(=O)C1CCC(O)C(C=O)C1: hydrogenation of the C=O bond; -18.5; -8.9; 6.5
CS(=O)(=O)C1CCC(=O)C(C=O)C1 + NO = CS(=O)(=O)C1CCC(=O)C(C=NO)C1 + O: oxime formation; -13.2; -11.5; 8.4
CS(=O)(=O)C1CCC(=O)C(C=O)C1 + [H][H] = CS(=O)(=O)C1CCC(=O)C(CO)C1: hydrogenation of the C=O bond; -20.2; -10.6; 7.7
CS(=O)(=O)C1CCC(=O)C(CN)C1 + CO = COC1(O)CCC(S(C)(=O)=O)CC1CN: addition of methanol to the carbonyl group; -9.3; 4.4; -3.2
CS(=O)(=O)C1CCC(=O)C(CN)C1 + O = CS(=O)(=O)C1CCC(O)(O)C(CN)C1: hydration of the carbonyl group; -10.2; 2.0; -1.5
CS(=O)(=O)C1CCC(=O)C(CN)C1 + NO = CS(=O)(=O)C1CCC(=NO)C(CN)C1 + O: oxime formation; -10.2; -8.5; 6.3
CS(=O)(=O)C1CCC(=O)C(CN)C1 + ClCl = CS(=O)(=O)C1CC(CN)C(=O)CC1Cl + Cl: chlorination of a saturated carbon; -25.9; -25.1; 18.4
CS(=O)(=O)C1CCC(=O)C(CN)C1 + ClCl = CS(=O)(=O)C1CC(Cl)C(=O)C(CN)C1 + Cl: chlorination of a saturated carbon; -27.9; -27.3; 20.0
CS(=O)(=O)C1CCC(=O)C(CN)C1 + C#N = CS(=O)(=O)C1CCC(O)(C#N)C(CN)C1: addition of hydrogen cyanide to the carbonyl group; -16.7; -4.7; 3.4
CS(=O)(=O)C1CCC(=O)C(CN)C1 + [H][H] = CS(=O)(=O)C1CCC(O)C(CN)C1: hydrogenation of the C=O bond; -15.1; -6.2; 4.5
CS(=O)(=O)C1CCC(=O)C(CN)C1 + C = CC1CC(S(C)(=O)=O)CCC1=O + CN: exchange of groups with methane; 6.0; 3.6; -2.7